**Isomers (computed, gas phase, 298.15 K)**

C9H8F3NO (±0.2 kcal/mol):

isomer: relative enthalpy (kcal/mol)
- N#CC/C=C/C=C/C=C\OC(F)(F)F: 0.0
- N#CC/C=C/C=C\C=C/OC(F)(F)F: 1.1
- N#CC/C=C/C=C/C=C/OC(F)(F)F: 1.1
- N#CC/C=C/C=C\C=C\OC(F)(F)F: 1.5

C10H14F3NO2 (±0.7 kcal/mol):

- O=C(O)[C@@H]1CC[C@@H]2CNC[C@]2(C(F)(F)F)C1: 0.0
- N#C[C@@H](O)CC1(OC(F)(F)F)CCCCC1: 21.5
- C[C@@]1(C#N)C[C@H](CCO)C[C@H]1OC(F)(F)F: 21.8
- CC(=O)[C@@H](CC1CC1)C(=O)NCC(F)(F)F: 23.3
- C=C[C@@H](C[C@H](C=C)OC(F)(F)F)NC(C)=O: 34.6

C8H13F3OSi (±0.2 kcal/mol):

- C=C(/C=C/[Si](C)(C)C)OC(F)(F)F: 0.0
- C=C(/C=C\[Si](C)(C)C)OC(F)(F)F: 2.6

C11H16N2O4S (±0.3 kcal/mol):

- CS(=O)(=O)[C@@H](Oc1cncnc1)[C@H]1CCCOC1: 0.0
- CS(=O)(=O)[C@@H](Oc1cncnc1)[C@@H]1CCCOC1: 2.1

C9H9BF3N5O4 (±0.9 kcal/mol):

- Cc1cc(C(F)(F)F)cc(N(COc2nnon2)B(O)O)n1: 0.0
- C#C[C@@](/C=N/O)(OB(O)OCN)c1cnc(C(F)(F)F)nn1: 67.0

C10H22N2 (±0.2 kcal/mol):

- CN(C)/C=C/N(C)CC(C)(C)C: 0.0
- CN(C)/C=C\N(C)CC(C)(C)C: 1.0

C9H13F3O3 (±0.2 kcal/mol):

- COC(=O)[C@H]1CC[C@H](OC(F)(F)F)CC1: 0.0
- COC(=O)[C@H]1CC[C@@H](OC(F)(F)F)CC1: 0.3

C10H9NO (±0.2 kcal/mol):

- C=C/C=C/C(=O)c1ccncc1: 0.0
- C=C/C=C\C(=O)c1ccncc1: 1.7